**Computed heats of reaction (isolated molecules, 298.15 K, machine-learned potential, ±0.03 eV)**

reaction: type; reaction enthalpy (eV); ΔG (eV); log10 K
COC(=O)c1cccnc1N=[N+]=[N-] + O (water) → CO (methanol) + [N-]=[N+]=Nc1ncccc1C(=O)O: hydrolysis of the C(=O)-O bond; 0.163; 0.120; -2.0
COC(=O)c1cccnc1N=[N+]=[N-] + C#C (acetylene) → COC(=O)c1cccnc1-n1ccnn1: addition of acetylene to the azide; -2.643; -2.094; 35.4
COC(=O)c1cccnc1N=[N+]=[N-] + ClCl (chlorine) → [N-]=[N+]=Nc1ncccc1C(=O)OCCl + Cl (hydrogen chloride): chlorination of a saturated carbon; -1.200; -1.160; 19.6
COC(=O)c1cccnc1N=[N+]=[N-] + [H][H] (hydrogen) → COC(=O)c1cccnc1N + N#N (nitrogen): reduction of the azide with hydrogen; -3.798; -3.889; 65.7
COC(=O)c1cccnc1N=[N+]=[N-] + ClCl (chlorine) → COC(=O)c1cc(Cl)cnc1N=[N+]=[N-] + Cl (hydrogen chloride): chlorination of the aromatic ring; -1.183; -1.164; 19.7
COC(=O)c1cccnc1N=[N+]=[N-] + O[N+](=O)[O-] (nitric acid) → COC(=O)c1c([N+](=O)[O-])ccnc1N=[N+]=[N-] + O (water): nitration of the aromatic ring with nitric acid; -1.019; -0.955; 16.2
COC(=O)c1cccnc1N=[N+]=[N-] + C (methane) → COC=O (methyl formate) + Cc1cccnc1N=[N+]=[N-]: exchange of groups with methane; 0.176; 0.071; -1.2
COC(=O)c1cccnc1N=[N+]=[N-] + ClCl (chlorine) → COC(=O)c1ccc(Cl)nc1N=[N+]=[N-] + Cl (hydrogen chloride): chlorination of the aromatic ring; -1.311; -1.287; 21.7
FC(F)(F)c1ccc(-c2ccncc2)s1 + ClCl (chlorine) → FC(F)(F)c1ccc(-c2ccnc(Cl)c2)s1 + Cl (hydrogen chloride): chlorination of the aromatic ring; -1.320; -1.288; 21.8
FC(F)(F)c1ccc(-c2ccncc2)s1 + C (methane) → Cc1ccc(-c2ccncc2)s1 + FC(F)F (fluoroform): exchange of groups with methane; 0.103; 0.007; -0.1
FC(F)(F)c1ccc(-c2ccncc2)s1 + O[N+](=O)[O-] (nitric acid) → O=[N+]([O-])c1cc(-c2ccc(C(F)(F)F)s2)ccn1 + O (water): nitration of the aromatic ring with nitric acid; -1.215; -1.145; 19.4
FC(F)(F)c1ccc(-c2ccncc2)s1 + O[N+](=O)[O-] (nitric acid) → O=[N+]([O-])c1cc(C(F)(F)F)sc1-c1ccncc1 + O (water): nitration of the aromatic ring with nitric acid; -1.007; -0.939; 15.9
FC(F)(F)c1ccc(-c2ccncc2)s1 + ClCl (chlorine) → FC(F)(F)c1sc(-c2ccncc2)cc1Cl + Cl (hydrogen chloride): chlorination of the aromatic ring; -1.109; -1.080; 18.3
CC(=O)NC1CC(=O)N(C2CC2)C1 + [H][H] (hydrogen) → CC(=O)NC1CC(=O)N(C(C)C)C1: opening of the three-membered ring with hydrogen; -1.738; -1.389; 23.5
CC(=O)NC1CC(=O)N(C2CC2)C1 + O (water) → CC(=O)O (acetic acid) + NC1CC(=O)N(C2CC2)C1: hydrolysis of the C(=O)-N bond; 0.250; 0.197; -3.3
CC(=O)NC1CC(=O)N(C2CC2)C1 + ClCl (chlorine) → CC(=O)NC1CC(=O)N(C2CC2Cl)C1 + Cl (hydrogen chloride): chlorination of a saturated carbon; -1.134; -1.100; 18.6
CC(=O)NC1CC(=O)N(C2CC2)C1 + [H][H] (hydrogen) → CCCN1CC(NC(C)=O)CC1=O: opening of the three-membered ring with hydrogen; -1.653; -1.311; 22.2
CC(=O)NC1CC(=O)N(C2CC2)C1 + C (methane) → CC (ethane) + O=CNC1CC(=O)N(C2CC2)C1: exchange of groups with methane; 0.394; 0.386; -6.5
CC(=O)NC1CC(=O)N(C2CC2)C1 + ClCl (chlorine) → CC(=O)NC1CN(C2CC2)C(=O)C1Cl + Cl (hydrogen chloride): chlorination of a saturated carbon; -1.192; -1.166; 19.7
CC(C)CC(C=O)N=O + C#N (hydrogen cyanide) → CC(C)CC(N=O)C(O)C#N: addition of hydrogen cyanide to the carbonyl group; -0.595; -0.083; 1.4
CC(C)CC(C=O)N=O + ClCl (chlorine) → CC(C)(Cl)CC(C=O)N=O + Cl (hydrogen chloride): chlorination of a saturated carbon; -1.453; -1.388; 23.5
CC(C)CC(C=O)N=O + NO (hydroxylamine) → CC(C)CC(C=NO)N=O + O (water): oxime formation; -0.635; -0.569; 9.6
CC(C)CC(C=O)N=O + ClCl (chlorine) → CC(C)C(Cl)C(C=O)N=O + Cl (hydrogen chloride): chlorination of a saturated carbon; -1.212; -1.174; 19.8
CC(C)CC(C=O)N=O + O (water) → CC(C)CC(N=O)C(O)O: hydration of the carbonyl group; -0.410; 0.113; -1.9
CC(C)CC(C=O)N=O + OO (hydrogen peroxide) → CC(C)CC(N=O)C(=O)O + O (water): oxidation of the C(=O)-H group with hydrogen peroxide; -3.783; -3.714; 62.8
CC(C)CC(C=O)N=O + [H][H] (hydrogen) → CC(C)CC(CO)N=O: hydrogenation of the C=O bond; -0.893; -0.480; 8.1
CC(C)CC(C=O)N=O + CO (methanol) → COC(O)C(CC(C)C)N=O: addition of methanol to the carbonyl group; -0.628; -0.048; 0.8